Conformers of C[Si](C)(C)c1cccc(/C=C\[SiH3])c1 (computed, gas phase, atoms numbered as in the SMILES, hydrogens last, machine-learned potential, ±0.4 kJ/mol)

conformer	shape	ΔE (kJ/mol)
1	C1-Si2-C5-C6 126°; C8-C9-C10-C11 148°	0.00
2	C1-Si2-C5-C6 -142°; C8-C9-C10-C11 147°	0.29
3	C1-Si2-C5-C6 -177°; C8-C9-C10-C11 36°	2.46
4	C1-Si2-C5-C6 -7°; C8-C9-C10-C11 -35°	2.50